Acidities, computed (isolated molecules, 298.15 K, ±0.6 kcal/mol)

CC(=O)OC1CCCC([N+](=O)[O-])C1:

ion formed	atom	deprotonation enthalpy (kcal/mol)
CC(=O)OC1CCC[C-]([N+](=O)[O-])C1	C	351.7
[CH2-]C(=O)OC1CCCC([N+](=O)[O-])C1	C	364.4

CC(=O)OC1CCCC(c2ccccc2)C1:

ion formed	atom	deprotonation enthalpy (kcal/mol)
[CH2-]C(=O)OC1CCCC(c2ccccc2)C1	C	368.2